# Computed reaction enthalpies from bond strengths (gas phase, 298.15 K, bond dissociation enthalpies in kcal/mol, from a machine-learned potential, ±0.6 kcal/mol)

CC(C)c1ncc(C2CC2)cn1 + chlorine (ClCl) → chlorocyclopropane (ClC1CC1) + CC(C)c1ncc(Cl)cn1; broken C-C in CC(C)c1ncc(C2CC2)cn1 113.8, Cl-Cl in chlorine (ClCl) 57.8; formed C-Cl in chlorocyclopropane (ClC1CC1) 91.7, C-Cl in CC(C)c1ncc(Cl)cn1 96.9; ΔH 171.6 - 188.6 = -17.0 kcal/mol